Computed conformers (gas phase, atoms numbered as in the SMILES, hydrogens last, from a machine-learned potential, ±0.1 kcal/mol):

NS(=O)(=O)c1nonc1Cl

conformer: shape, relative energy (kcal/mol)
- 1: H11-N1-S2-O3 44°; N1-S2-C5-N6 0°, 0.00
- 2: H11-N1-S2-O3 -4°; N1-S2-C5-N6 0°, 1.15
- 3: H11-N1-S2-O3 139°; N1-S2-C5-N6 120°, 1.31
- 4: H11-N1-S2-O3 -41°; N1-S2-C5-N6 115°, 1.57

NS(=O)(=O)c1onc(Cl)c1C(F)F

- 1: H14-N1-S2-O3 178°; N1-S2-C5-O6 -58°; C8-C10-C11-F12 -56°, 0.00
- 2: H14-N1-S2-O3 138°; N1-S2-C5-O6 -62°; C8-C10-C11-F12 61°, 0.41
- 3: H14-N1-S2-O3 177°; N1-S2-C5-O6 -156°; C8-C10-C11-F12 107°, 2.08

NS(=O)(=O)c1scc2c(CO[C@@H]3CCCO3)ccnc12

- 1: H21-N1-S2-O3 -169°; N1-S2-C5-S6 -139°; C8-C9-C10-O11 179°; C9-C10-O11-C12 178°; C10-O11-C12-C13 -180°, 0.00
- 2: H21-N1-S2-O3 176°; N1-S2-C5-S6 138°; C8-C9-C10-O11 55°; C9-C10-O11-C12 180°; C10-O11-C12-C13 -177°, 0.50
- 3: H21-N1-S2-O3 -30°; N1-S2-C5-S6 127°; C8-C9-C10-O11 49°; C9-C10-O11-C12 68°; C10-O11-C12-C13 176°, 1.72
- 4: H21-N1-S2-O3 -41°; N1-S2-C5-S6 130°; C8-C9-C10-O11 -179°; C9-C10-O11-C12 -179°; C10-O11-C12-C13 178°, 2.32
- 5: H21-N1-S2-O3 -35°; N1-S2-C5-S6 129°; C8-C9-C10-O11 65°; C9-C10-O11-C12 -160°; C10-O11-C12-C13 -176°, 2.33

NS(=O)(=O)c1snnc1/C=C\c1ccccn1

- 1: H18-N1-S2-O3 -35°; N1-S2-C5-S6 158°; N8-C9-C10-C11 130°; C10-C11-C12-C13 -56°; hydrogen bond N1-H···N17 2.07 Å, 0.00
- 2: H18-N1-S2-O3 -74°; N1-S2-C5-S6 -130°; N8-C9-C10-C11 74°; C10-C11-C12-C13 -137°; hydrogen bond N1-H···N17 2.13 Å, 0.34
- 3: H18-N1-S2-O3 -151°; N1-S2-C5-S6 106°; N8-C9-C10-C11 -104°; C10-C11-C12-C13 43°, 1.25
- 4: H18-N1-S2-O3 -56°; N1-S2-C5-S6 86°; N8-C9-C10-C11 -74°; C10-C11-C12-C13 136°; hydrogen bond N1-H···N17 2.05 Å, 1.26

Nc1[nH]cc(NC[C@@]23CCC[C@H]2CCCCN3)c1[N+](=O)[O-]

- 1: H22-N1-C2-N3 171°; C4-C5-N6-C7 19°; C5-N6-C7-C8 172°; N6-C7-C8-C9 66°; C5-C18-N19-O20 3°; hydrogen bond N1-H···O21 2.05 Å; hydrogen bond N6-H···O20 2.19 Å, 0.00
- 2: H22-N1-C2-N3 39°; C4-C5-N6-C7 -17°; C5-N6-C7-C8 175°; N6-C7-C8-C9 66°; C5-C18-N19-O20 -2°; hydrogen bond N1-H···O21 2.05 Å; hydrogen bond N6-H···O20 2.12 Å, 0.83
- 3: H22-N1-C2-N3 171°; C4-C5-N6-C7 19°; C5-N6-C7-C8 -115°; N6-C7-C8-C9 67°; C5-C18-N19-O20 2°; hydrogen bond N1-H···O21 2.05 Å; hydrogen bond N6-H···O20 2.07 Å, 1.36

Nc1[nH]ccc1S

- 1: H8-N1-C2-N3 175°; C5-C6-S7-H13 -90°, 0.00
- 2: H8-N1-C2-N3 67°; C5-C6-S7-H13 -88°, 0.17